A distorted molecule, computed positions (Å) and forces (eV/Å, ±0.009). Atoms in the order of the SMILES, hydrogens last

O=[N+]([O-])c1ccc(COCc2ccco2)cc1

Energy above the relaxed shape: 6.788 eV

atom x y z Fx Fy Fz
O1 0.047 2.742 3.746 -4.384 2.042 6.771
N2 0.733 2.635 2.859 4.020 -3.604 -7.836
O3 1.519 3.405 2.315 -0.136 1.081 1.099
C4 0.639 1.315 2.118 1.532 -0.941 -2.117
C5 1.526 1.157 1.018 -7.302 -7.839 3.684
C6 1.513 -0.089 0.345 -1.509 1.726 2.314
C7 0.614 -1.051 0.744 0.343 -0.813 -2.347
C8 0.589 -2.400 -0.117 -5.299 1.272 5.580
O9 0.703 -2.322 -1.400 5.552 -0.795 -1.874
C10 -0.240 -2.007 -2.267 -4.736 3.329 4.045
C11 -0.760 -0.536 -2.052 3.429 -0.959 -2.081
C12 -1.816 0.075 -1.511 -0.665 -8.350 0.299
C13 -1.555 1.293 -1.602 0.382 14.854 0.369
C14 -0.397 1.773 -2.259 -10.330 -17.816 5.427
O15 0.122 0.433 -2.478 1.099 -0.051 -1.337
C16 -0.341 -0.758 1.724 -0.566 -6.145 -1.320
C17 -0.296 0.282 2.474 3.755 6.656 0.044
H18 2.101 1.829 0.805 6.312 7.379 -2.540
H19 2.064 -0.177 -0.512 1.530 -0.577 -1.823
H20 1.151 -3.136 0.378 1.691 -0.813 -0.016
H21 -0.466 -2.782 0.168 0.827 0.269 -0.467
H22 -1.046 -2.692 -2.110 -1.149 -0.318 -0.263
H23 0.139 -2.088 -3.159 1.924 -0.424 -4.979
H24 -2.551 -0.504 -1.059 -1.500 -0.166 0.764
H25 -2.124 2.102 -1.130 -0.464 -0.462 -0.204
H26 0.125 2.420 -2.494 8.491 11.328 -3.767
H27 -0.999 -1.582 2.032 0.008 0.311 -0.417
H28 -0.718 0.675 3.295 -2.855 -0.177 2.995